Computed forces (±0.2 kcal/mol/Å), one bond to hydrogen stretched or pressed. Atoms in the order of the SMILES, hydrogens last

| molecule | bond | relaxed length (Å) | length (Å) | force on H, away from its neighbour (kcal/mol/Å) | energy above the relaxed shape (kcal/mol) |
| --- | --- | --- | --- | --- | --- |
| C#CCC(=C=O)CC(C)C | C10–H21 | 1.093 | 1.312 | -89.4 | 12.0 |